Computed geometry (isolated molecules, Å, at the energy minimum)

C#CCOC(=O)/C=C/c1cccs1, C10H8O2S:

21
C#CCOC(=O)/C=C/c1cccs1
C -1.559 3.804 -4.082
C -0.841 3.488 -3.169
C 0.049 3.135 -2.072
O -0.338 1.844 -1.582
C 0.414 1.409 -0.549
O 1.326 2.047 -0.082
C -0.040 0.085 -0.099
C 0.587 -0.520 0.921
C 0.262 -1.812 1.477
C 0.905 -2.426 2.526
C 0.359 -3.693 2.848
C -0.690 -4.023 2.037
S -1.019 -2.802 0.885
H -2.197 4.077 -4.885
H 1.085 3.101 -2.405
H -0.018 3.863 -1.265
H -0.880 -0.357 -0.617
H 1.420 0.001 1.380
H 1.739 -1.971 3.039
H 0.724 -4.330 3.638
H -1.287 -4.919 2.055

Rotational constants (GHz): 2.279, 0.245, 0.221

C#CCOC(=O)/C=C\c1cccs1, C10H8O2S:

21
C#CCOC(=O)/C=C\c1cccs1
C 2.784 2.087 -4.473
C 2.437 1.803 -3.356
C 2.044 1.480 -1.992
O 0.859 0.676 -2.049
C 0.393 0.306 -0.835
O 0.944 0.626 0.192
C -0.823 -0.496 -1.006
C -1.600 -1.060 -0.058
C -1.539 -1.098 1.388
C -0.663 -0.593 2.326
C -1.039 -0.907 3.652
C -2.192 -1.644 3.719
S -2.823 -1.958 2.171
H 3.086 2.335 -5.460
H 2.832 0.932 -1.478
H 1.840 2.385 -1.420
H -1.117 -0.637 -2.036
H -2.452 -1.601 -0.457
H 0.207 -0.023 2.053
H -0.482 -0.601 4.523
H -2.695 -2.012 4.597

Rotational constants (GHz): 2.934, 0.255, 0.235

CC(=O)O[C@@H]1CCC[C@@H](OC(C)=O)N1, C9H15NO4:

29
CC(=O)O[C@@H]1CCC[C@@H](OC(C)=O)N1
C 3.528 0.021 2.152
C 2.930 0.889 1.084
O 3.394 1.931 0.694
O 1.797 0.349 0.603
C 1.134 1.092 -0.478
C 0.298 2.204 0.124
C -0.864 1.635 0.927
C -1.671 0.666 0.069
C -0.762 -0.411 -0.479
O -1.445 -1.223 -1.445
C -2.203 -2.223 -0.951
C -2.841 -3.001 -2.062
O -2.340 -2.444 0.225
N 0.327 0.185 -1.225
H 4.407 0.506 2.561
H 2.795 -0.158 2.936
H 3.798 -0.944 1.727
H 1.920 1.487 -1.116
H -0.078 2.811 -0.701
H 0.943 2.834 0.735
H -1.503 2.441 1.287
H -0.481 1.114 1.807
H -2.468 0.197 0.643
H -2.111 1.192 -0.781
H -0.421 -1.069 0.325
H -3.491 -2.345 -2.637
H -3.413 -3.821 -1.644
H -2.075 -3.378 -2.736
H 0.894 -0.539 -1.645

Rotational constants (GHz): 1.391, 0.343, 0.318

CC(=O)O[C@@H]1CCC[C@H](OC(C)=O)N1, C9H15NO4:

29
CC(=O)O[C@@H]1CCC[C@H](OC(C)=O)N1
C 1.452 0.556 3.405
C 1.553 -0.397 2.252
O 1.642 -1.599 2.354
O 1.498 0.246 1.079
C 1.548 -0.610 -0.107
C 1.644 0.346 -1.285
C 1.032 -0.296 -2.521
C -0.461 -0.521 -2.291
C -0.747 -0.993 -0.861
O -1.293 0.117 -0.065
C -2.589 0.390 -0.275
C -3.048 1.541 0.572
O -3.282 -0.211 -1.060
N 0.427 -1.479 -0.239
H 1.748 0.052 4.318
H 2.065 1.435 3.230
H 0.416 0.882 3.490
H 2.441 -1.221 0.008
H 2.684 0.628 -1.439
H 1.091 1.252 -1.030
H 1.528 -1.247 -2.721
H 1.183 0.337 -3.394
H -1.015 0.400 -2.469
H -0.850 -1.261 -2.989
H -1.503 -1.772 -0.851
H -2.601 2.459 0.194
H -4.129 1.616 0.522
H -2.719 1.410 1.599
H 0.286 -2.057 0.573

Rotational constants (GHz): 0.893, 0.530, 0.394

c1cncc(NC[C@@H]2C[C@@H]3CSC[C@@H]3[C@H]3CCS[C@H]3C2)c1, C17H24N2S2:

45
c1cncc(NC[C@@H]2C[C@@H]3CSC[C@@H]3[C@H]3CCS[C@H]3C2)c1
C 3.699 -3.264 -3.193
C 3.312 -3.010 -4.506
N 2.188 -2.364 -4.812
C 1.410 -1.948 -3.811
C 1.709 -2.148 -2.456
N 0.863 -1.725 -1.450
C -0.126 -0.690 -1.681
C -0.479 -0.018 -0.359
C -1.741 0.827 -0.495
C -2.434 1.201 0.816
C -3.550 2.210 0.542
S -2.752 3.852 0.478
C -1.267 3.301 1.381
C -1.588 1.898 1.895
C -0.394 1.156 2.507
C -0.791 -0.193 3.113
C 0.493 -0.839 3.599
S 1.684 -0.562 2.259
C 0.867 0.958 1.631
C 0.699 0.833 0.119
C 2.892 -2.831 -2.157
H 4.621 -3.790 -2.989
H 3.925 -3.332 -5.336
H 0.501 -1.437 -4.098
H 1.269 -1.722 -0.527
H -1.024 -1.125 -2.129
H 0.254 0.065 -2.383
H -0.660 -0.826 0.357
H -1.505 1.738 -1.053
H -2.476 0.282 -1.094
H -2.876 0.296 1.242
H -4.294 2.200 1.336
H -4.047 2.029 -0.410
H -0.413 3.309 0.707
H -1.066 3.987 2.201
H -2.283 2.042 2.731
H -0.064 1.774 3.350
H -1.259 -0.834 2.367
H -1.502 -0.054 3.929
H 0.851 -0.371 4.515
H 0.398 -1.909 3.763
H 1.553 1.784 1.819
H 0.603 1.829 -0.322
H 1.635 0.429 -0.275
H 3.166 -3.009 -1.124

Rotational constants (GHz): 0.438, 0.139, 0.114

c1cncc(NC[C@@H]2C[C@H]3CSC[C@@H]3[C@@H]3CCS[C@H]3C2)c1, C17H24N2S2:

45
c1cncc(NC[C@@H]2C[C@H]3CSC[C@@H]3[C@@H]3CCS[C@H]3C2)c1
C 3.057 3.638 -1.828
C 2.835 4.191 -0.571
N 2.677 3.446 0.523
C 2.741 2.120 0.395
C 2.969 1.462 -0.821
N 3.090 0.081 -0.911
C 2.505 -0.778 0.100
C 0.980 -0.691 0.222
C 0.540 -1.373 1.527
C -0.889 -1.900 1.534
C -1.263 -2.556 2.856
S -3.073 -2.779 2.807
C -3.286 -1.681 1.367
C -1.994 -0.875 1.262
C -1.824 -0.103 -0.054
C -3.108 0.480 -0.635
C -2.713 1.165 -1.936
S -1.436 0.096 -2.682
C -1.191 -0.925 -1.181
C 0.305 -1.288 -1.011
C 3.123 2.262 -1.956
H 3.173 4.276 -2.692
H 2.779 5.262 -0.437
H 2.607 1.555 1.308
H 2.993 -0.262 -1.852
H 2.795 -1.804 -0.134
H 2.961 -0.543 1.064
H 0.735 0.370 0.270
H 0.682 -0.682 2.364
H 1.205 -2.223 1.715
H -0.976 -2.671 0.760
H -0.784 -3.524 2.987
H -0.995 -1.914 3.696
H -4.160 -1.055 1.530
H -3.447 -2.283 0.471
H -1.991 -0.151 2.085
H -1.164 0.744 0.140
H -3.581 1.184 0.053
H -3.821 -0.319 -0.844
H -3.547 1.266 -2.626
H -2.287 2.150 -1.751
H -1.769 -1.842 -1.314
H 0.841 -0.954 -1.901
H 0.413 -2.376 -0.977
H 3.293 1.802 -2.922

Rotational constants (GHz): 0.412, 0.159, 0.136